Distorted molecules, computed positions (Å), displacements from the relaxed shape (Å), forces (eV/Å, ±0.009) and work on the way back, half of force times distance (eV). Atoms in the order of the SMILES, hydrogens last

NC/C=C/CBr:

atom,x (Å),y (Å),z (Å),dx (Å),dy (Å),dz (Å),Fx (eV/Å),Fy (eV/Å),Fz (eV/Å),work (eV)
N1,-0.50,2.30,0.80,0.08,0.02,0.09,-2.79,3.31,-7.36,0.41
C2,0.12,1.55,-0.19,0.06,0.02,0.18,-5.51,-0.28,-6.38,0.74
C3,-0.48,0.17,-0.41,-0.11,0.07,-0.10,6.99,-2.75,3.61,0.66
C4,0.70,-0.89,-0.01,0.22,0.04,0.23,-19.73,-0.73,-1.91,2.40
C5,0.05,-2.38,-0.25,0.03,-0.04,-0.06,2.26,2.67,2.70,0.10
Br6,0.56,-3.17,1.49,0.02,0.00,-0.02,0.17,-0.65,0.18,0.00
H7,-0.38,3.27,0.60,-0.04,0.01,-0.05,0.04,0.40,0.76,0.02
H8,-0.26,1.99,1.58,-0.02,0.05,-0.03,2.43,-2.46,8.75,0.22
H9,1.12,1.61,-0.41,-0.04,0.03,-0.05,2.65,-0.15,0.23,0.06
H10,-0.36,2.00,-1.33,-0.08,0.03,-0.02,1.30,-0.44,2.69,0.09
H11,-1.56,-0.04,-0.26,-0.12,0.03,0.04,0.94,0.03,-0.19,0.06
H12,1.58,-0.89,-0.17,0.03,-0.13,0.05,11.79,1.01,-1.80,-0.07
H13,-0.99,-2.47,-0.18,0.07,-0.04,0.07,-1.17,0.50,-0.40,0.06
H14,0.47,-3.01,-0.99,-0.02,-0.05,-0.05,0.62,-0.46,-0.87,-0.03

Sum of the work: 4.73 eV. Energy above the relaxed shape: 5.24 eV

C=CO[C@@H](/C=C\O)[Si](C)(C)C:

atom,x (Å),y (Å),z (Å),dx (Å),dy (Å),dz (Å),Fx (eV/Å),Fy (eV/Å),Fz (eV/Å),work (eV)
C1,0.83,-0.74,3.20,-0.03,0.05,0.00,3.32,-8.17,-1.31,0.25
C2,1.01,-1.64,2.07,-0.02,-0.15,-0.01,-1.58,6.72,3.58,0.51
O3,0.71,-1.15,0.85,0.05,-0.01,0.03,-0.79,-1.21,-1.41,0.03
C4,-0.08,0.01,0.70,-0.02,-0.09,0.04,0.11,3.13,0.82,0.13
C5,0.84,1.31,0.76,0.00,0.01,-0.01,2.33,-1.30,-0.63,0.00
C6,2.21,1.40,0.40,0.08,0.06,0.00,-8.38,-4.82,0.99,0.48
O7,2.83,0.35,-0.07,-0.03,0.05,0.00,2.26,-2.46,-1.16,0.10
Si8,-0.97,0.08,-1.01,-0.03,0.07,0.01,-0.67,-1.64,1.81,0.04
C9,0.28,-0.12,-2.26,-0.06,0.11,0.10,1.97,-4.69,-4.31,0.53
C10,-2.08,-1.45,-0.97,0.05,-0.02,0.00,-1.99,2.97,-2.64,0.08
C11,-1.88,1.67,-1.22,-0.02,0.06,0.03,0.74,-0.31,-0.40,0.02
H12,0.46,0.18,3.24,0.03,-0.01,0.01,-1.61,3.58,-0.42,0.04
H13,1.27,-1.16,4.14,0.06,0.07,0.01,-0.67,0.42,-0.76,0.01
H14,1.53,-2.53,2.03,0.03,-0.06,-0.04,0.75,-1.61,0.24,-0.05
H15,-0.90,0.17,1.53,-0.08,0.02,0.08,1.57,-0.74,-1.25,0.12
H16,0.42,2.22,1.11,0.02,0.00,-0.02,-0.64,0.84,0.44,0.01
H17,2.66,2.26,0.49,-0.05,0.01,0.01,3.03,4.37,0.22,0.05
H18,2.34,-0.52,-0.06,0.03,-0.03,-0.04,0.11,1.93,0.37,0.03
H19,0.86,-1.26,-2.28,0.01,-0.07,-0.04,-1.48,3.02,0.87,0.13
H20,1.07,0.60,-2.24,-0.02,0.04,0.09,0.46,0.54,-0.25,0.01
H21,-0.11,-0.31,-3.37,0.02,-0.09,-0.03,0.46,1.20,2.27,0.08
H22,-1.65,-2.37,-0.85,-0.06,-0.01,-0.07,1.69,-2.52,0.35,0.05
H23,-2.67,-1.49,-1.95,-0.02,0.05,-0.02,0.79,0.00,1.13,0.02
H24,-2.83,-1.35,-0.23,0.05,-0.05,-0.04,-0.75,0.19,0.90,0.04
H25,-1.13,2.48,-1.27,0.04,0.02,0.01,-0.64,-0.20,0.21,0.01
H26,-2.40,1.60,-2.18,0.02,-0.01,0.01,-0.11,0.22,0.26,0.00
H27,-2.57,1.76,-0.39,0.00,-0.03,0.05,-0.29,0.52,0.08,0.01

Sum of the work: 2.74 eV. Energy above the relaxed shape: 2.89 eV

CNC(=O)CCc1ccccc1:

atom,x (Å),y (Å),z (Å),dx (Å),dy (Å),dz (Å),Fx (eV/Å),Fy (eV/Å),Fz (eV/Å),work (eV)
C1,3.07,-0.35,-0.57,0.06,0.03,-0.04,-6.11,-4.15,-2.39,0.20
N2,1.91,0.50,-0.87,-0.02,-0.02,0.02,2.22,-2.48,-2.52,0.02
C3,1.40,1.31,-0.05,-0.05,-0.09,-0.07,-0.33,4.62,4.39,0.35
O4,1.90,1.61,1.04,-0.09,0.03,-0.06,0.27,-0.79,-0.12,0.02
C5,0.19,2.12,-0.41,0.00,-0.02,-0.04,-1.77,0.28,0.18,0.01
C6,-1.00,1.70,0.56,-0.04,-0.02,0.00,1.40,0.08,-0.87,0.03
C7,-1.30,0.25,0.47,-0.05,0.00,0.03,0.54,-0.63,-0.89,0.03
C8,-0.65,-0.65,1.25,-0.04,0.02,-0.02,0.91,-3.26,2.19,0.07
C9,-0.84,-2.16,1.20,-0.02,-0.12,0.09,-4.11,9.13,-6.20,0.79
C10,-1.67,-2.46,0.12,0.02,0.04,-0.01,-0.02,-2.62,1.81,0.06
C11,-2.39,-1.52,-0.66,-0.05,0.07,0.04,-0.96,-5.71,-2.44,0.22
C12,-2.08,-0.27,-0.59,0.04,-0.05,-0.05,-1.18,5.22,0.39,0.16
H13,3.78,0.15,-0.18,-0.05,-0.05,-0.06,4.95,3.65,2.73,0.30
H14,3.39,-0.91,-1.47,0.04,-0.01,-0.04,-0.26,0.49,0.33,0.01
H15,2.66,-1.08,0.15,-0.03,0.03,-0.06,0.73,0.03,-0.10,0.01
H16,1.32,0.26,-1.61,-0.02,-0.02,0.06,-0.57,-0.57,-1.38,0.03
H17,0.32,3.23,-0.30,-0.06,0.02,-0.04,0.42,-1.25,0.03,0.03
H18,-0.08,1.94,-1.44,0.00,0.00,-0.03,-0.42,-0.06,-0.35,-0.01
H19,-0.73,1.98,1.55,-0.06,0.02,-0.04,0.61,-0.04,0.85,0.04
H20,-1.86,2.28,0.38,-0.01,-0.02,0.06,-1.15,0.72,-0.73,0.02
H21,0.04,-0.32,2.02,-0.04,0.00,-0.01,-0.27,0.23,-0.18,-0.01
H22,-0.32,-2.75,1.73,0.00,-0.01,-0.03,3.35,-4.23,3.68,0.03
H23,-1.84,-3.55,0.03,0.02,0.01,0.02,-0.32,0.62,-0.57,0.01
H24,-3.09,-1.95,-1.52,-0.06,-0.01,-0.06,1.42,1.04,1.98,0.11
H25,-2.67,0.45,-1.20,-0.03,-0.03,-0.02,0.67,-0.31,0.19,0.01

Sum of the work: 2.54 eV. Energy above the relaxed shape: 2.42 eV

CC(C)CON=O:

atom,x (Å),y (Å),z (Å),dx (Å),dy (Å),dz (Å),Fx (eV/Å),Fy (eV/Å),Fz (eV/Å),work (eV)
C1,0.30,1.50,1.11,0.03,0.05,0.02,1.62,-3.85,1.45,0.06
C2,0.12,0.09,0.43,-0.02,0.01,-0.01,2.99,5.10,-1.23,0.00
C3,1.55,-0.44,0.24,0.04,0.05,0.17,-8.03,0.13,-11.92,1.17
C4,-0.86,0.27,-0.72,-0.10,0.08,0.05,9.54,-2.76,-4.84,0.71
O5,-0.85,-1.09,-1.46,0.10,0.00,-0.05,-2.78,2.33,2.76,0.21
N6,-2.11,-1.63,-0.85,-0.02,0.08,0.02,2.40,-3.83,-3.67,0.21
O7,-2.20,-2.72,-1.37,0.04,0.06,-0.04,-1.37,1.93,2.01,0.01
H8,-0.64,1.83,1.29,0.06,-0.02,-0.09,-2.73,1.47,1.14,0.15
H9,0.76,2.15,0.43,0.01,-0.01,0.02,1.18,1.14,-0.99,0.01
H10,0.91,1.33,2.08,0.02,-0.06,0.09,-0.96,0.71,-1.54,0.10
H11,-0.25,-0.54,1.07,0.09,0.06,-0.08,-2.79,-3.23,3.79,0.37
H12,1.38,-1.36,-0.41,-0.03,0.09,0.01,0.23,-0.03,1.36,0.00
H13,1.91,0.05,-0.67,-0.11,-0.14,-0.05,1.15,1.11,0.66,0.16
H14,2.13,-0.65,0.91,0.00,-0.05,-0.04,5.91,-1.49,7.55,0.11
H15,-0.35,0.85,-1.62,-0.04,0.02,-0.09,-1.39,-0.24,2.22,0.07
H16,-1.77,0.51,-0.48,-0.03,-0.07,0.02,-4.97,1.52,1.25,-0.03

Sum of the work: 3.31 eV. Energy above the relaxed shape: 3.28 eV